## Computed acidities (isolated molecules, 298.15 K, from a machine-learned potential, ±0.5 kcal/mol)

### N#CCC1CCC(Cl)C1=O

ion formed	atom	deprotonation enthalpy (kcal/mol)
N#CC[C-]1CCC(Cl)C1=O	C	343.4
N#CCC1CC[C-](Cl)C1=O	C	343.5
N#C[CH-]C1CCC(Cl)C1=O	C	356.9

### CC(O)(O)CCCO

ion formed	atom	deprotonation enthalpy (kcal/mol)
CC([O-])(O)CCCO	O	348.5

### CC(C)CC=CC(=O)C[N+](=O)[O-]

ion formed	atom	deprotonation enthalpy (kcal/mol)
CC(C)CC=CC(=O)[CH-][N+](=O)[O-]	C	331.8

### N#CCNS(=O)(=O)c1cccc(C(F)(F)F)c1

ion formed	atom	deprotonation enthalpy (kcal/mol)
N#CC[N-]S(=O)(=O)c1cccc(C(F)(F)F)c1	N	325.3
N#C[CH-]NS(=O)(=O)c1cccc(C(F)(F)F)c1	C	348.0